Bond dissociation enthalpy by substituent (computed, isolated molecules, 298.15 K, machine-learned potential, ±0.02 eV)

substituent: molecule, product, bond dissociation enthalpy (eV)
- H: 2-aminomethylpyridine (NCc1ccccn1), NCc1[c]cccn1 + [H], 4.890
- isopropyl: CC(C)c1cccc(CN)n1, CC(C)c1cc[c]c(CN)n1 + [H], 4.906
- vinyl: C=Cc1cccc(CN)n1, C=Cc1cc[c]c(CN)n1 + [H], 4.907
- tert-butyl: CC(C)(C)c1cccc(CN)n1, CC(C)(C)c1cc[c]c(CN)n1 + [H], 4.907
- acetyl: CC(=O)c1cccc(CN)n1, CC(=O)c1cc[c]c(CN)n1 + [H], 4.908
- phenyl: NCc1cccc(-c2ccccc2)n1, NCc1[c]ccc(-c2ccccc2)n1 + [H], 4.915
- hydroxymethyl: NCc1cccc(CO)n1, NCc1[c]ccc(CO)n1 + [H], 4.933
- trifluoromethyl: NCc1cccc(C(F)(F)F)n1, NCc1[c]ccc(C(F)(F)F)n1 + [H], 4.961